## Computed conformers of c1ccc(NC[C@]23CCCCC[C@@H]2CC3)cc1 (gas phase, atoms numbered as in the SMILES, hydrogens last, from a machine-learned potential, ±0.004 eV)

conformer: shape | energy above the lowest (eV)
1: C3-C4-N5-C6 17°; C4-N5-C6-C7 175°; N5-C6-C7-C8 -66° | 0.000
2: C3-C4-N5-C6 -163°; C4-N5-C6-C7 172°; N5-C6-C7-C8 -64° | 0.000
3: C3-C4-N5-C6 39°; C4-N5-C6-C7 93°; N5-C6-C7-C8 -64° | 0.028
4: C3-C4-N5-C6 30°; C4-N5-C6-C7 -125°; N5-C6-C7-C8 -66° | 0.046
5: C3-C4-N5-C6 17°; C4-N5-C6-C7 -178°; N5-C6-C7-C8 -177° | 0.078